## Calculated conformers (isolated molecules, atoms numbered as in the SMILES, hydrogens last, ±0.1 kcal/mol)

### C#C/C=C\[C@@H](O)S

| conformer | shape | relative energy (kcal/mol) |
| --- | --- | --- |
| 1 | C3-C4-C5-O6 133°; C4-C5-O6-H12 170°; C4-C5-S7-H13 -56° | 0.00 |
| 2 | C3-C4-C5-O6 -35°; C4-C5-O6-H12 56°; C4-C5-S7-H13 167° | 0.50 |
| 3 | C3-C4-C5-O6 129°; C4-C5-O6-H12 72°; C4-C5-S7-H13 178° | 0.73 |
| 4 | C3-C4-C5-O6 120°; C4-C5-O6-H12 -56°; C4-C5-S7-H13 -57° | 1.98 |
| 5 | C3-C4-C5-O6 123°; C4-C5-O6-H12 -66°; C4-C5-S7-H13 179° | 2.32 |

13
C#C/C=C\[C@@H](O)S conformer 1, 0.00 kcal/mol
C 2.857 0.659 -0.044
C 1.716 0.974 -0.283
C 0.379 1.370 -0.580
C -0.700 0.643 -0.266
C -0.654 -0.670 0.433
O -1.617 -0.634 1.459
S -0.934 -2.052 -0.727
H 3.859 0.380 0.170
H 0.255 2.310 -1.099
H -1.689 1.004 -0.521
H 0.350 -0.858 0.820
H -1.707 -1.525 1.808
H -2.114 -1.601 -1.170

13
C#C/C=C\[C@@H](O)S conformer 2, 0.50 kcal/mol
C -0.926 0.558 2.437
C -1.181 0.311 1.282
C -1.521 -0.001 -0.068
C -0.646 -0.139 -1.073
C 0.846 0.015 -0.978
O 1.301 0.984 -0.085
S 1.489 -1.668 -0.621
H -0.700 0.776 3.452
H -2.573 -0.148 -0.268
H -1.025 -0.422 -2.046
H 1.235 0.306 -1.950
H 0.933 0.796 0.786
H 2.769 -1.367 -0.868

13
C#C/C=C\[C@@H](O)S conformer 3, 0.73 kcal/mol
C -0.436 1.478 2.464
C 0.251 0.699 1.849
C 1.076 -0.227 1.147
C 0.862 -0.603 -0.121
C -0.255 -0.090 -0.973
O 0.197 0.373 -2.223
S -1.463 -1.449 -1.140
H -1.043 2.163 3.004
H 1.913 -0.643 1.692
H 1.531 -1.319 -0.583
H -0.740 0.754 -0.493
H 0.442 -0.393 -2.750
H -2.335 -0.744 -1.872

13
C#C/C=C\[C@@H](O)S conformer 4, 1.98 kcal/mol
C 0.169 -2.311 -1.752
C 0.595 -1.637 -0.845
C 1.121 -0.869 0.235
C 0.579 0.274 0.679
C -0.657 0.894 0.120
O -1.665 0.998 1.113
S -0.332 2.541 -0.539
H -0.204 -2.900 -2.552
H 2.016 -1.251 0.708
H 1.035 0.792 1.513
H -1.008 0.322 -0.742
H -1.815 0.115 1.461
H 0.168 3.034 0.601

### CN(CC#N)c1cncc(S)c1

| conformer | shape | relative energy (kcal/mol) |
| --- | --- | --- |
| 1 | C1-N2-C3-C4 65°; C1-N2-C6-C7 175°; C9-C10-S11-H20 2° | 0.00 |
| 2 | C1-N2-C3-C4 74°; C1-N2-C6-C7 -161°; C9-C10-S11-H20 4° | 0.15 |
| 3 | C1-N2-C3-C4 62°; C1-N2-C6-C7 171°; C9-C10-S11-H20 166° | 0.44 |
| 4 | C1-N2-C3-C4 62°; C1-N2-C6-C7 167°; C9-C10-S11-H20 147° | 0.44 |
| 5 | C1-N2-C3-C4 -67°; C1-N2-C6-C7 174°; C9-C10-S11-H20 4° | 1.22 |